## Computed deprotonation enthalpies of CC(=O)Oc1cccc(S(=O)(=O)NC[N+](=O)[O-])c1 (isolated molecules, 298.15 K, ±3 kJ/mol)

| ion formed | atom | deprotonation enthalpy (kJ/mol) |
| --- | --- | --- |
| CC(=O)Oc1cccc(S(=O)(=O)[N-]C[N+](=O)[O-])c1 | N | 1368.9 |
| CC(=O)Oc1cccc(S(=O)(=O)N[CH-][N+](=O)[O-])c1 | C | 1417.2 |
| [CH2-]C(=O)Oc1cccc(S(=O)(=O)NC[N+](=O)[O-])c1 | C | 1455.4 |